# Torsional profiles (computed, isolated molecules, the rest relaxed at each angle, atoms numbered as in the SMILES, hydrogens last, ±0.4 kJ/mol)

## C[C@@H](C#N)[S@@](C)=O

C1-C2-S5-C6 angle (degrees)  relative energy (kJ/mol)
0                            26
30                           21
60                           13
90                           17
120                          25
150                          15
180                          2
210                          6
240                          14
270                          6
300                          0
330                          12

## CC(C)c1cc(-c2ccc(Cl)cc2)[nH]n1

C5-C6-C7-C8 angle (degrees)  relative energy (kJ/mol)
0                            2
30                           0
60                           4
90                           10
120                          4
150                          0
180                          2
210                          0
240                          4
270                          10
300                          4
330                          0